Calculated heats of reaction (isolated molecules, 298.15 K, from a machine-learned potential, ±2 kJ/mol)

reaction	type	reaction enthalpy (kJ/mol)
COC[SiH2]C1CO1 + chlorine, ClCl → COC[SiH2]C1OC1Cl + hydrogen chloride, Cl	chlorination of a saturated carbon	-131.2
COC[SiH2]C1CO1 + water, O → COC[SiH2]C(O)CO	opening of the epoxide with water	-92.0
C=Cc1cccc(S)c1 + hydrogen bromide, Br → CC(Br)c1cccc(S)c1	addition of hydrogen bromide to the C=C bond	-68.5
C=Cc1cccc(S)c1 + hydrogen, [H][H] → CCc1cccc(S)c1	hydrogenation of the C=C bond	-118.9
C=C(C)C=C(C)C1CC1 + methane, C → C=C(C)C=CC1CC1 + ethane, CC	exchange of groups with methane	10.4
C=C(C)C=C(C)C1CC1 + bromine, BrBr → CC(=CC(C)(Br)CBr)C1CC1	addition of bromine to the C=C bond	-110.6
CC#CC1CCC(=O)N1 + chlorine, ClCl → CC#CC1NC(=O)CC1Cl + hydrogen chloride, Cl	chlorination of a saturated carbon	-121.0
CC#CC1CCC(=O)N1 + chlorine, ClCl → O=C1CCC(C#CCCl)N1 + hydrogen chloride, Cl	chlorination of a saturated carbon	-98.9
FC(F)C1CC=CCC1 + bromine, BrBr → FC(F)C1CCC(Br)C(Br)C1	addition of bromine to the C=C bond	-127.6
FC(F)C1CC=CCC1 + hydrogen bromide, Br → FC(F)C1CCC(Br)CC1	addition of hydrogen bromide to the C=C bond	-75.3
CCCC#CCN(C)C + hydrogen, [H][H] → CCCC=CCN(C)C	hydrogenation of the C#C bond to C=C	-163.9
CCCC#CCN(C)C + methane, C → C#CCN(C)C + butane, CCCC	exchange of groups with methane	29.3
COCCC(=S)CF + chlorine, ClCl → FCC(=S)CCOCCl + hydrogen chloride, Cl	chlorination of a saturated carbon	-136.3
COCCC(=S)CF + methane, C → CCC(=S)CF + dimethyl ether, COC	exchange of groups with methane	22.2
CC(C)(O)CCN + chlorine, ClCl → CC(C)(O)CC(N)Cl + hydrogen chloride, Cl	chlorination of a saturated carbon	-148.4
CC(C)(O)CCN + chlorine, ClCl → CC(O)(CCl)CCN + hydrogen chloride, Cl	chlorination of a saturated carbon	-124.7
chlorocyclopropane, ClC1CC1 + water, O → hydroxycyclopropane, OC1CC1 + hydrogen chloride, Cl	exchange of chlorine for hydroxyl	19.5
chlorocyclopropane, ClC1CC1 + hydrogen, [H][H] → CCCCl	opening of the three-membered ring with hydrogen	-162.7
CC(=O)S(C)(=O)=O + chlorine, ClCl → CC(=O)S(=O)(=O)CCl + hydrogen chloride, Cl	chlorination of a saturated carbon	-88.9
CC(=O)S(C)(=O)=O + chlorine, ClCl → CS(=O)(=O)C(=O)CCl + hydrogen chloride, Cl	chlorination of a saturated carbon	-92.1
C=CC(C=O)OC(C)=O + hydrogen chloride, Cl → CC(=O)OC(C=O)C(C)Cl	addition of hydrogen chloride to the C=C bond	-71.6
C=CC(C=O)OC(C)=O + chlorine, ClCl → C=CC(C=O)OC(=O)CCl + hydrogen chloride, Cl	chlorination of a saturated carbon	-95.3